# Bond lengths and angles, calculated (gas phase, atoms numbered as in the SMILES, hydrogens last)

## CC(=O)O/C=N\C(=O)CCN

| bond | length (Å) |
| --- | --- |
| C1-C2 | 1.493 |
| C2=O3 | 1.195 |
| C2-O4 | 1.380 |
| O4-C5 | 1.372 |
| C5=N6 | 1.256 |
| N6-C7 | 1.413 |
| C7=O8 | 1.206 |
| C7-C9 | 1.508 |
| C9-C10 | 1.516 |
| C10-N11 | 1.462 |
| C1-H12 | 1.084 |
| C1-H13 | 1.089 |
| C1-H14 | 1.087 |
| C5-H15 | 1.080 |
| C9-H16 | 1.092 |
| C9-H17 | 1.092 |
| C10-H18 | 1.094 |
| C10-H19 | 1.089 |
| N11-H20 | 1.011 |
| N11-H21 | 1.012 |

| angle | value (degrees) |
| --- | --- |
| C1-C2-O3 | 127.4 |
| C1-C2-O4 | 109.6 |
| O3-C2-O4 | 123.1 |
| C2-O4-C5 | 117.5 |
| O4-C5-N6 | 121.1 |
| C5-N6-C7 | 119.7 |
| N6-C7-O8 | 121.7 |
| N6-C7-C9 | 113.8 |
| O8-C7-C9 | 124.3 |
| C7-C9-C10 | 112.3 |
| C9-C10-N11 | 109.8 |

## CN(C)C(=O)CC=O

| bond | length (Å) |
| --- | --- |
| C1-N2 | 1.449 |
| N2-C3 | 1.450 |
| N2-C4 | 1.358 |
| C4=O5 | 1.221 |
| C4-C6 | 1.525 |
| C6-C7 | 1.507 |
| C7=O8 | 1.207 |
| C1-H9 | 1.089 |
| C1-H10 | 1.084 |
| C1-H11 | 1.093 |
| C3-H12 | 1.091 |
| C3-H13 | 1.090 |
| C3-H14 | 1.084 |
| C6-H15 | 1.088 |
| C6-H16 | 1.086 |
| C7-H17 | 1.103 |

| angle | value (degrees) |
| --- | --- |
| C1-N2-C3 | 115.6 |
| C1-N2-C4 | 125.1 |
| C3-N2-C4 | 118.8 |
| N2-C4-O5 | 123.0 |
| N2-C4-C6 | 117.0 |
| O5-C4-C6 | 119.9 |
| C4-C6-C7 | 109.4 |
| C6-C7-O8 | 123.9 |